A distorted molecule: computed positions (Å), displacements from the relaxed shape (Å), forces (eV/Å, ±0.009) and work on the way back, half of force times distance (eV); atoms in the order of the SMILES, hydrogens last

N#Cc1cnc[nH]1:

atom,x (Å),y (Å),z (Å),dx (Å),dy (Å),dz (Å),Fx (eV/Å),Fy (eV/Å),Fz (eV/Å),work (eV)
N1,-1.265,1.730,-2.365,-0.055,-0.073,-0.064,2.612,-2.938,5.341,0.136
C2,-0.786,1.167,-1.377,0.041,0.001,0.035,-2.573,3.157,-5.221,0.143
C3,-0.232,0.460,-0.247,0.114,0.075,0.088,-7.333,4.493,-3.888,0.421
C4,-0.965,0.148,0.873,-0.160,-0.061,-0.074,4.253,1.512,1.999,0.460
N5,0.064,-0.448,1.630,0.056,0.206,0.003,-2.011,-3.744,-0.738,0.443
C6,0.833,-1.018,0.703,-0.113,-0.021,-0.071,2.756,0.358,3.091,0.269
N7,0.744,-0.307,-0.482,-0.038,0.092,-0.052,1.330,-4.465,5.492,0.373
H8,-1.698,0.654,1.443,-0.027,-0.005,0.045,-0.846,0.532,-0.329,-0.003
H9,1.661,-1.713,1.081,-0.099,-0.042,0.107,-1.092,1.244,-1.424,0.048
H10,1.369,-0.465,-1.137,0.005,0.034,0.105,2.905,-0.148,-4.324,0.222

Sum of the work: 2.512 eV. Energy above the relaxed shape: 2.524 eV